Calculated electron affinities of radicals (gas phase, 298.15 K, ±0.02 eV):

radical: anion | electron affinity (eV)
[NH]C1CNc2snnc21: [NH-]C1CNc2snnc21 | 1.438
NC1C[N]c2snnc21: NC1C[N-]c2snnc21 | 2.347
NC1COC[C]1S(=O)(=O)Nc1nnno1: NC1COC[C-]1S(=O)(=O)Nc1nnno1 | 3.111
NC1COCC1S(=O)(=O)[N]c1nnno1: NC1COCC1S(=O)(=O)[N-]c1nnno1 | 4.703